**Reaction enthalpies from bond strengths (calculated, gas phase, 298.15 K, bond dissociation enthalpies in kcal/mol, from a machine-learned potential, ±0.5 kcal/mol)**

Nc1cnc(Cl)cn1 + hydrogen chloride, Cl -> NCl + Clc1cnccn1; broken N-C in Nc1cnc(Cl)cn1 106.1, Cl-H in hydrogen chloride, Cl 103.0; formed N-Cl in NCl 61.3, C-H in Clc1cnccn1 109.0; ΔH 209.1 - 170.3 = 38.8 kcal/mol

CCCNC(=O)NCC(=O)O + water, O -> O=C(O)O + CCCNC(=O)NC; broken C-C in CCCNC(=O)NCC(=O)O 86.2, O-H in water, O 118.6; formed C-O in O=C(O)O 111.2, C-H in CCCNC(=O)NC 93.6; ΔH 204.8 - 204.8 = 0.0 kcal/mol

CSc1cc2ccc(C=O)cc2o1 + hydrogen, [H][H] -> CSc1cc2ccccc2o1 + formaldehyde, C=O; broken C-C in CSc1cc2ccc(C=O)cc2o1 100.1, H-H in hydrogen, [H][H] 104.1; formed C-H in CSc1cc2ccccc2o1 113.1, C-H in formaldehyde, C=O 88.1; ΔH 204.2 - 201.2 = 3.0 kcal/mol